Proton affinities (computed, gas phase, 298.15 K, machine-learned potential, ±1.9 kJ/mol):

**CC(C)C1OCOO1**

ion formed: atom; proton affinity (kJ/mol)
- CC(C)C1OOC[OH+]1: O; 769.1
- CC(C)C1OC[OH+]O1: O; 743.9

**CCC1OCOO1**

- CCC1OOC[OH+]1: O; 764.7
- CCC1OC[OH+]O1: O; 727.8

**CN(C)C1OCOO1**

- C[NH+](C)C1OCOO1: N; 925.0

**COCC1OCOO1**

- C[OH+]CC1OCOO1: O; 822.1
- COCC1OOC[OH+]1: O; 799.1

**COc1ccc(C2OCOO2)cc1**

- C[OH+]c1ccc(C2OCOO2)cc1: O; 777.8
- COc1ccc(C2OC[OH+]O2)cc1: O; 753.1

**CP(C)C1OCOO1**

- C[PH+](C)C1OCOO1: P; 921.7
- CP(C)C1OOC[OH+]1: O; 779.8

**CSC1OCOO1**

- C[SH+]C1OCOO1: S; 817.7
- CSC1OC[OH+]O1: O; 730.4

**ClC1OCOO1**

- ClC1OOC[OH+]1: O; 703.8
- ClC1OC[OH+]O1: O; 686.6

**ClCC1OCOO1**

- ClCC1OOC[OH+]1: O; 751.3
- ClCC1OCO[OH+]1: O; 733.9
- ClCC1OC[OH+]O1: O; 733.4

**FC(F)(F)OC1OCOO1**

- FC(F)(F)OC1OOC[OH+]1: O; 700.3
- FC(F)(F)OC1OC[OH+]O1: O; 678.9

**FC(F)C1OCOO1**

- FC(F)C1OOC[OH+]1: O; 711.7
- FC(F)C1OCO[OH+]1: O; 695.9
- FC(F)C1OC[OH+]O1: O; 693.1

**FC1OCOO1**

- FC1OOC[OH+]1: O; 697.9
- FC1OC[OH+]O1: O; 682.8